Calculated conformers (gas phase, atoms numbered as in the SMILES, hydrogens last, machine-learned potential, ±0.004 eV):

**O=[N+]([O-])[C@@H]1CO[C@H](F)[C@@H]1O[C@@H]1CCCC[C@H]2COCC[C@H]2N1**

conformer  shape                                                                                                                                relative energy (eV)
1          O1-N2-C4-C5 10°; C7-C9-O10-C11 78°; C9-O10-C11-C12 -167°; C15 on C16 equatorial; N22 on C21 axial                                    0.000
2          O1-N2-C4-C5 29°; C7-C9-O10-C11 145°; C9-O10-C11-C12 169°; C15 on C16 axial; N22 on C21 equatorial                                    0.007
3          O1-N2-C4-C5 33°; C7-C9-O10-C11 99°; C9-O10-C11-C12 -76°; C15 on C16 equatorial; N22 on C21 axial                                     0.009
4          O1-N2-C4-C5 32°; C7-C9-O10-C11 97°; C9-O10-C11-C12 -168°; C15 on C16 axial; N22 on C21 equatorial                                    0.077
5          O1-N2-C4-C5 29°; C7-C9-O10-C11 139°; C9-O10-C11-C12 -176°; C15 on C16 equatorial; N22 on C21 axial; hydrogen bond N22-H···O3 2.21 Å  0.138

**O=[N+]([O-])[C@@H]1CS[C@@H](C[C@@H]2CCCNC2)C1**

conformer  shape                                                                        relative energy (eV)
1          O1-N2-C4-C5 130°; S6-C7-C8-C9 -59°; C7-C8-C9-C10 -60°; C8 on C9 equatorial   0.000
2          O1-N2-C4-C5 130°; S6-C7-C8-C9 180°; C7-C8-C9-C10 -177°; C8 on C9 equatorial  0.040
3          O1-N2-C4-C5 -127°; S6-C7-C8-C9 -61°; C7-C8-C9-C10 -66°; C8 on C9 equatorial  0.040
4          O1-N2-C4-C5 66°; S6-C7-C8-C9 -59°; C7-C8-C9-C10 -58°; C8 on C9 equatorial    0.044
5          O1-N2-C4-C5 53°; S6-C7-C8-C9 -172°; C7-C8-C9-C10 -176°; C8 on C9 equatorial  0.084

**O=[N+]([O-])[C@@H]1CS[C@H](C[C@@H]2CCCNC2)C1**

conformer  shape                                                                      relative energy (eV)
1          O1-N2-C4-C5 55°; S6-C7-C8-C9 58°; C7-C8-C9-C10 -177°; C8 on C9 equatorial  0.000
2          O1-N2-C4-C5 55°; S6-C7-C8-C9 78°; C7-C8-C9-C10 -64°; C8 on C9 equatorial   0.053
3          O1-N2-C4-C5 56°; S6-C7-C8-C9 -62°; C7-C8-C9-C10 -110°; C8 on C9 axial      0.090
4          O1-N2-C4-C5 62°; S6-C7-C8-C9 65°; C7-C8-C9-C10 -97°; C8 on C9 axial        0.094
5          O1-N2-C4-C5 55°; S6-C7-C8-C9 73°; C7-C8-C9-C10 56°; C8 on C9 equatorial    0.099

**O=[N+]([O-])[C@@H]1CS[C@H](C[C@H]2CCCNC2)C1**

conformer  shape                                                                        relative energy (eV)
1          O1-N2-C4-C5 59°; S6-C7-C8-C9 60°; C7-C8-C9-C10 61°; C8 on C9 equatorial      0.000
2          O1-N2-C4-C5 -119°; S6-C7-C8-C9 180°; C7-C8-C9-C10 176°; C8 on C9 equatorial  0.019
3          O1-N2-C4-C5 -122°; S6-C7-C8-C9 81°; C7-C8-C9-C10 176°; C8 on C9 equatorial   0.046
4          O1-N2-C4-C5 58°; S6-C7-C8-C9 -179°; C7-C8-C9-C10 176°; C8 on C9 equatorial   0.058
5          O1-N2-C4-C5 -120°; S6-C7-C8-C9 80°; C7-C8-C9-C10 175°; C8 on C9 equatorial   0.091

**O=[N+]([O-])[C@@H]1CS[C@@](F)([N+](=O)[O-])N1**

conformer  shape                                 relative energy (eV)
1          O1-N2-C4-C5 -48°; S6-C7-N9-O10 -171°  0.000
2          O1-N2-C4-C5 154°; S6-C7-N9-O10 116°   0.024
3          O1-N2-C4-C5 -61°; S6-C7-N9-O10 -72°   0.027

**O=[N+]([O-])[C@@H]1CS[C@](F)([N+](=O)[O-])N1**

conformer  shape                                                                relative energy (eV)
1          O1-N2-C4-C5 117°; S6-C7-N9-O10 29°                                   0.000
2          O1-N2-C4-C5 93°; S6-C7-N9-O10 79°; hydrogen bond N12-H···O11 2.07 Å  0.163
3          O1-N2-C4-C5 -33°; S6-C7-N9-O10 35°                                   0.216